Tautomers, calculated (isolated molecules, 298.15 K, from a machine-learned potential, ±2 kJ/mol)

tautomer A: tautomer B; ΔH (A to B) (kJ/mol); ΔG (A to B) (kJ/mol); B at equilibrium (%)
CP(C)NC(=O)NN: CP(C)N=C(O)NN; 56; 54; <1
CP(C)NC(=O)NN: CP(C)NC(O)=NN; 47; 47; <1
CP(C)NC(=O)N[N+](=O)[O-]: CP(C)NC(O)=N[N+](=O)[O-]; 22; 25; <1
CP(C)NC(=O)N[N+](=O)[O-]: CP(C)N=C(O)N[N+](=O)[O-]; 68; 68; <1
CS(=O)(=O)NC(=O)NC(=O)O: CS(=O)(=O)N=C(O)N=C(O)O; 72; 76; <1
CS(=O)(=O)NC(=O)NC(=O)O: CS(=O)(=O)NC(O)=NC(=O)O; 47; 48; <1
CS(=O)(=O)NC(=O)NC(=O)O: CS(=O)(=O)N=C(O)NC(=O)O; 26; 28; <1
CS(=O)(=O)NC(=O)NC(=O)O: CS(=O)(=O)NC(=O)N=C(O)O; 44; 45; <1
CS(=O)(=O)NC(=O)NCN: CS(=O)(=O)NC(O)=NCN; 65; 68; <1
CS(=O)(=O)NC(=O)NCN: CS(=O)(=O)N=C(O)NCN; 18; 19; <1
CS(=O)(=O)NC(=O)Nc1ccco1: CS(=O)(=O)N=C(O)N=C1CC=CO1; 63; 64; <1
CS(=O)(=O)NC(=O)Nc1ccco1: CS(=O)(=O)N=C(O)Nc1ccco1; 24; 25; <1
CS(=O)(=O)NC(=O)Nc1ccco1: CS(=O)(=O)NC(=O)N=C1CC=CO1; 34; 34; <1
CS(=O)(=O)NC(=O)Nc1ccco1: CS(=O)(=O)NC(O)=Nc1ccco1; 51; 51; <1
CS(=O)(=O)NC(N)=O: CS(=O)(=O)N=C(N)O; 22; 23; <1
CS(=O)(=O)NC(N)=O: CS(=O)(=O)NC(=N)O; 70; 70; <1
CS(=O)NC(=O)NC(C)(C)C: CS(=O)NC(O)=NC(C)(C)C; 68; 71; <1
CS(=O)NC(=O)NC(C)(C)C: CS(=O)N=C(O)NC(C)(C)C; 16; 18; <1
C[Si](C)(C)NC(=O)NCN: C[Si](C)(C)N=C(O)NCN; 69; 70; <1
C[Si](C)(C)NC(=O)NCN: C[Si](C)(C)NC(O)=NCN; 56; 58; <1